## Deprotonation enthalpies (computed, isolated molecules, 298.15 K, from a machine-learned potential, ±2 kJ/mol)

### CC(=O)Oc1ccc2nc(N)[nH]c2c1

ion formed,atom,deprotonation enthalpy (kJ/mol)
CC(=O)Oc1ccc2nc(N)[n-]c2c1,N,1399
CC(=O)Oc1ccc2nc([NH-])[nH]c2c1,N,1445
[CH2-]C(=O)Oc1ccc2nc(N)[nH]c2c1,C,1518

### O=C1CCC(Cc2ccccc2)CC1CO

ion formed,atom,deprotonation enthalpy (kJ/mol)
O=C1[CH-]CC(Cc2ccccc2)CC1CO,C,1485
O=C1CCC(Cc2ccccc2)C[C-]1CO,C,1487
O=C1CCC(Cc2ccccc2)CC1C[O-],O,1524

### C#Cc1cscc1C(F)(F)F

ion formed,atom,deprotonation enthalpy (kJ/mol)
[C-]#Cc1cscc1C(F)(F)F,C,1532

### (2-hydroxyethyl)cyclopropane (OCCC1CC1)

ion formed,atom,deprotonation enthalpy (kJ/mol)
[O-]CCC1CC1,O,1575

### COC(=O)C1CCC(CN)CC1

ion formed,atom,deprotonation enthalpy (kJ/mol)
COC(=O)[C-]1CCC(CN)CC1,C,1547
COC(=O)C1CCC(C[NH-])CC1,N,1643

### Nc1cccc(NCC(F)(F)F)c1

ion formed,atom,deprotonation enthalpy (kJ/mol)
Nc1cccc([N-]CC(F)(F)F)c1,N,1480
[NH-]c1cccc(NCC(F)(F)F)c1,N,1516

### COC(=N)Cc1ccc(N)cc1

ion formed,atom,deprotonation enthalpy (kJ/mol)
COC(=N)Cc1ccc([NH-])cc1,N,1515

### OCCC(Cl)CCO

ion formed,atom,deprotonation enthalpy (kJ/mol)
[O-]CCC(Cl)CCO,O,1470

### Nc1ccc2cc(CO)oc2c1

ion formed,atom,deprotonation enthalpy (kJ/mol)
[NH-]c1ccc2cc(CO)oc2c1,N,1509
Nc1ccc2cc(C[O-])oc2c1,O,1537